Bonds broken and formed, calculated (isolated molecules, 298.15 K, bond dissociation enthalpies in kJ/mol, from a machine-learned potential, ±2 kJ/mol)

O=C1CCCC1c1cccs1 + chlorine, ClCl -> hydrogen chloride, Cl + O=C1CCC(Cl)C1c1cccs1; broken H-C in O=C1CCCC1c1cccs1 412, Cl-Cl in chlorine, ClCl 242; formed H-Cl in hydrogen chloride, Cl 431, C-Cl in O=C1CCC(Cl)C1c1cccs1 351; ΔH 654 - 782 = -128 kJ/mol